Calculated conformers (isolated molecules, atoms numbered as in the SMILES, hydrogens last, from a machine-learned potential, ±0.004 eV)

Cc1ccc(/C=C/C=C/C=C/[N+](=O)[O-])cc1

conformer: shape | energy above the lowest (eV)
- 1: C4-C5-C6-C7 -177°; C6-C7-C8-C9 -179°; C8-C9-C10-C11 -180°; C10-C11-N12-O13 0° | 0.000
- 2: C4-C5-C6-C7 -175°; C6-C7-C8-C9 -180°; C8-C9-C10-C11 -13°; C10-C11-N12-O13 -179° | 0.143
- 3: C4-C5-C6-C7 169°; C6-C7-C8-C9 -24°; C8-C9-C10-C11 -180°; C10-C11-N12-O13 -180° | 0.147
- 4: C4-C5-C6-C7 179°; C6-C7-C8-C9 6°; C8-C9-C10-C11 179°; C10-C11-N12-O13 -1° | 0.149
- 5: C4-C5-C6-C7 -11°; C6-C7-C8-C9 -28°; C8-C9-C10-C11 -27°; C10-C11-N12-O13 -180° | 0.289

Cc1ccc(/C=C/C=C/C=C\[N+](=O)[O-])cc1

- 1: C4-C5-C6-C7 1°; C6-C7-C8-C9 180°; C8-C9-C10-C11 -180°; C10-C11-N12-O13 179° | 0.000
- 2: C4-C5-C6-C7 169°; C6-C7-C8-C9 -20°; C8-C9-C10-C11 -178°; C10-C11-N12-O13 180° | 0.142
- 3: C4-C5-C6-C7 178°; C6-C7-C8-C9 179°; C8-C9-C10-C11 -16°; C10-C11-N12-O13 0° | 0.260

Cc1ccc(/C=C/C=C\C=C/[N+](=O)[O-])cc1

- 1: C4-C5-C6-C7 176°; C6-C7-C8-C9 180°; C8-C9-C10-C11 -179°; C10-C11-N12-O13 0° | 0.000
- 2: C4-C5-C6-C7 13°; C6-C7-C8-C9 38°; C8-C9-C10-C11 -168°; C10-C11-N12-O13 1° | 0.119
- 3: C4-C5-C6-C7 167°; C6-C7-C8-C9 -37°; C8-C9-C10-C11 167°; C10-C11-N12-O13 176° | 0.120
- 4: C4-C5-C6-C7 168°; C6-C7-C8-C9 -38°; C8-C9-C10-C11 169°; C10-C11-N12-O13 -6° | 0.122
- 5: C4-C5-C6-C7 161°; C6-C7-C8-C9 -176°; C8-C9-C10-C11 44°; C10-C11-N12-O13 -142° | 0.190